Conformers of CC(=O)N[C@H]1C[C@@H]1NCc1nnc[nH]1 (calculated, gas phase, atoms numbered as in the SMILES, hydrogens last, from a machine-learned potential, ±0.1 kcal/mol):

conformer: shape | energy above the lowest (kcal/mol)
1: C1-C2-N4-C5 -178°; C2-N4-C5-C6 -139°; C6-C7-N8-C9 -152°; C7-N8-C9-C10 -61°; N8-C9-C10-N11 -86°; hydrogen bond N14-H···O3 1.84 Å | 0.00
2: C1-C2-N4-C5 178°; C2-N4-C5-C6 -137°; C6-C7-N8-C9 -148°; C7-N8-C9-C10 77°; N8-C9-C10-N11 87°; hydrogen bond N14-H···O3 1.80 Å | 2.20
3: C1-C2-N4-C5 172°; C2-N4-C5-C6 73°; C6-C7-N8-C9 -161°; C7-N8-C9-C10 65°; N8-C9-C10-N11 -106° | 5.99
4: C1-C2-N4-C5 -177°; C2-N4-C5-C6 -139°; C6-C7-N8-C9 91°; C7-N8-C9-C10 -79°; N8-C9-C10-N11 134° | 6.89
5: C1-C2-N4-C5 -178°; C2-N4-C5-C6 -137°; C6-C7-N8-C9 89°; C7-N8-C9-C10 -174°; N8-C9-C10-N11 -148° | 7.19